**Heats of reaction, computed (gas phase, 298.15 K, from a machine-learned potential, ±0.8 kcal/mol)**

{"reaction": "CSc1cccc(C)c1 + NCCOC=O ⇌ CSc1cccc(C(=O)OCCN)c1 + methane, C", "reaction_enthalpy_kcal_per_mol": -11.2, "delta_g_kcal_per_mol": -7.6}
{"reaction": "CSc1cccc(C(=O)O)c1 + ethanolamine, NCCO ⇌ CSc1cccc(C(=O)OCCN)c1 + water, O", "reaction_enthalpy_kcal_per_mol": -2.8, "delta_g_kcal_per_mol": -1.5}
{"reaction": "CS(=O)c1cccc(C(=O)OCCN)c1 + water, O ⇌ CSc1cccc(C(=O)OCCN)c1 + hydrogen peroxide, OO", "reaction_enthalpy_kcal_per_mol": 50.2, "delta_g_kcal_per_mol": 48.8}
{"reaction": "CSc1cc(C(=O)OCCN)ccc1Cl + hydrogen chloride, Cl ⇌ CSc1cccc(C(=O)OCCN)c1 + chlorine, ClCl", "reaction_enthalpy_kcal_per_mol": 27.2, "delta_g_kcal_per_mol": 26.8}